## Conformers of CC(C)(C)CNCS(C)(=O)=O, calculated (isolated molecules, atoms numbered as in the SMILES, hydrogens last, from a machine-learned potential, ±0.004 eV)

conformer: shape | ΔE (eV)
- 1: C1-C2-C5-N6 59°; C2-C5-N6-C7 175°; C5-N6-C7-S8 -180°; N6-C7-S8-C9 64° | 0.000
- 2: C1-C2-C5-N6 58°; C2-C5-N6-C7 164°; C5-N6-C7-S8 69°; N6-C7-S8-C9 -88° | 0.022
- 3: C1-C2-C5-N6 -63°; C2-C5-N6-C7 166°; C5-N6-C7-S8 67°; N6-C7-S8-C9 160° | 0.030
- 4: C1-C2-C5-N6 -178°; C2-C5-N6-C7 -164°; C5-N6-C7-S8 -66°; N6-C7-S8-C9 -58° | 0.069